Computed proton affinities (isolated molecules, 298.15 K, ±0.6 kcal/mol):

COc1ccc2cc[nH]c2c1:

ion formed: atom | proton affinity (kcal/mol)
- C[OH+]c1ccc2cc[nH]c2c1: O | 193.8

CS(=O)(=O)c1c[nH]c2cc(C#N)ccc12:

- CS(=O)(=[OH+])c1c[nH]c2cc(C#N)ccc12: O | 197.3
- CS(=O)(=O)c1c[nH]c2cc(C#[NH+])ccc12: N | 196.8

CS(=O)(=O)c1c[nH]c2cc(C3CC3)ccc12:

- CS(=O)(=[OH+])c1c[nH]c2cc(C3CC3)ccc12: O | 206.5

CS(=O)(=O)c1c[nH]c2cc(C=O)ccc12:

- CS(=O)(=O)c1c[nH]c2cc(C=[OH+])ccc12: O | 205.3
- CS(=O)(=[OH+])c1c[nH]c2cc(C=O)ccc12: O | 200.2